Calculated vibrations (isolated molecules, harmonic)

O/N=C\[C@H]1CCc2cc(C(F)(F)F)c([C@H](O)c3nnon3)cc21, C13H11F3N4O3

Vibrational wavenumbers, cm⁻¹: 15, 24, 39, 42, 52, 62, 107, 114, 149, 157, 174, 187, 200, 225, 255, 293, 306, 320, 335, 348, 374, 422, 439, 454, 481, 519, 539, 576, 583, 588, 617, 635, 662, 683, 703, 706, 716, 758, 771, 805, 830, 856, 880, 896, 916, 928, 933, 943, 954, 980, 1023, 1050, 1062, 1071, 1104, 1122, 1144, 1161, 1172, 1192, 1201, 1216, 1233, 1250, 1259, 1286, 1292, 1301, 1318, 1333, 1336, 1348, 1364, 1372, 1402, 1441, 1462, 1475, 1488, 1504, 1535, 1592, 1627, 1671, 1707, 3037, 3050, 3060, 3081, 3103, 3130, 3167, 3200, 3211, 3816, 3845
Zero-point energy: 152.1 kcal/mol
Entropy at 298.15 K (vibrations below 60 cm^-1 counted as 60): 611.1 J/(mol K)
Rotational constants (GHz): 0.345, 0.180, 0.136

O/N=C/[C@H]1C[N@]1C[C@@H](Cc1cc[nH]n1)OCOC1CCCC1, C15H24N4O3

Vibrational wavenumbers, cm⁻¹: 14, 25, 30, 34, 44, 54, 65, 72, 82, 104, 134, 143, 160, 181, 199, 244, 264, 284, 318, 351, 371, 378, 400, 410, 426, 470, 474, 491, 497, 527, 550, 567, 624, 658, 685, 690, 755, 776, 804, 825, 838, 841, 866, 880, 890, 907, 922, 928, 928, 945, 952, 960, 980, 981, 992, 1027, 1034, 1047, 1054, 1063, 1078, 1094, 1104, 1112, 1118, 1126, 1128, 1149, 1171, 1182, 1197, 1200, 1210, 1216, 1239, 1244, 1261, 1264, 1271, 1282, 1300, 1314, 1319, 1328, 1346, 1347, 1351, 1354, 1369, 1376, 1401, 1402, 1412, 1422, 1442, 1471, 1474, 1478, 1484, 1490, 1496, 1497, 1504, 1512, 1513, 1518, 1581, 1703, 2970, 3029, 3038, 3042, 3044, 3048, 3054, 3056, 3072, 3083, 3086, 3099, 3104, 3110, 3113, 3113, 3121, 3132, 3156, 3210, 3256, 3274, 3691, 3845
Zero-point energy: 247.1 kcal/mol
Entropy at 298.15 K (vibrations below 60 cm^-1 counted as 60): 651.8 J/(mol K)
Rotational constants (GHz): 0.478, 0.144, 0.122

O/N=C/[C@H]1C[N@@]1C[C@H](Cc1cc[nH]n1)OCOC1CCCC1, C15H24N4O3

Vibrational wavenumbers, cm⁻¹: 13, 20, 29, 30, 36, 47, 59, 82, 93, 107, 139, 142, 180, 192, 222, 251, 272, 294, 317, 325, 339, 374, 382, 406, 433, 458, 478, 510, 531, 558, 569, 634, 647, 651, 687, 705, 751, 767, 793, 804, 833, 850, 858, 866, 877, 910, 919, 928, 929, 946, 947, 950, 984, 986, 999, 1015, 1031, 1049, 1056, 1067, 1068, 1076, 1092, 1116, 1118, 1121, 1132, 1139, 1158, 1176, 1183, 1199, 1207, 1224, 1232, 1241, 1260, 1264, 1291, 1292, 1308, 1318, 1320, 1323, 1337, 1346, 1352, 1356, 1368, 1394, 1399, 1406, 1410, 1424, 1435, 1453, 1482, 1485, 1486, 1490, 1496, 1496, 1510, 1515, 1516, 1527, 1571, 1690, 3012, 3035, 3041, 3043, 3044, 3053, 3060, 3063, 3074, 3079, 3087, 3100, 3103, 3110, 3120, 3120, 3121, 3140, 3150, 3216, 3258, 3276, 3670, 3837
Zero-point energy: 247.2 kcal/mol
Entropy at 298.15 K (vibrations below 60 cm^-1 counted as 60): 646.9 J/(mol K)
Rotational constants (GHz): 0.394, 0.162, 0.139

O/N=C/[C@H]1C[N@@]1C[C@@H](Cc1cc[nH]n1)OCOC1CCCC1, C15H24N4O3

Vibrational wavenumbers, cm⁻¹: 21, 26, 32, 40, 44, 49, 53, 66, 68, 86, 127, 134, 160, 178, 196, 212, 254, 279, 314, 344, 348, 371, 389, 408, 444, 450, 495, 500, 505, 553, 614, 639, 656, 664, 692, 712, 759, 776, 797, 800, 825, 842, 864, 865, 881, 904, 907, 918, 940, 946, 949, 953, 975, 983, 988, 999, 1023, 1049, 1058, 1064, 1068, 1084, 1096, 1103, 1108, 1120, 1130, 1138, 1166, 1178, 1200, 1206, 1212, 1221, 1236, 1245, 1262, 1274, 1289, 1294, 1307, 1311, 1319, 1326, 1330, 1343, 1355, 1360, 1367, 1387, 1391, 1396, 1404, 1417, 1440, 1470, 1474, 1480, 1488, 1491, 1493, 1497, 1510, 1514, 1519, 1521, 1572, 1693, 2987, 3025, 3040, 3049, 3052, 3061, 3063, 3072, 3073, 3078, 3088, 3094, 3106, 3106, 3116, 3124, 3126, 3135, 3175, 3208, 3260, 3278, 3686, 3843
Zero-point energy: 247.1 kcal/mol
Entropy at 298.15 K (vibrations below 60 cm^-1 counted as 60): 659.0 J/(mol K)
Rotational constants (GHz): 0.434, 0.139, 0.117